Vibrations, computed (gas phase, harmonic):

C=C/C=C\O[C@H](C=C)C(C)(C)C, C11H18O:

Frequencies (harmonic, cm-1): 20, 58, 79, 90, 111, 129, 198, 220, 242, 262, 273, 293, 310, 329, 349, 383, 397, 404, 450, 515, 592, 644, 686, 751, 789, 809, 908, 920, 924, 929, 952, 953, 957, 965, 990, 1007, 1027, 1028, 1054, 1058, 1092, 1166, 1203, 1230, 1263, 1280, 1298, 1315, 1318, 1350, 1376, 1400, 1401, 1406, 1429, 1452, 1479, 1485, 1495, 1497, 1507, 1514, 1529, 1646, 1689, 1706, 2973, 3027, 3030, 3037, 3099, 3103, 3110, 3116, 3125, 3128, 3147, 3153, 3164, 3168, 3173, 3196, 3243, 3248
Zero-point energy: 165.6 kcal/mol
Entropy at 298.15 K (vibrations below 60 cm^-1 counted as 60): 492.7 J/(mol K)
Rotational constants (GHz): 1.515, 0.515, 0.457

C=C/C=C/O[C@H](C=C)C(C)=O, C9H12O2:

Frequencies (harmonic, cm-1): 50, 66, 89, 109, 124, 148, 180, 205, 212, 259, 296, 352, 439, 464, 507, 556, 597, 647, 667, 678, 825, 850, 910, 949, 954, 961, 973, 986, 1017, 1023, 1024, 1058, 1143, 1191, 1226, 1255, 1282, 1307, 1318, 1323, 1362, 1366, 1395, 1447, 1462, 1471, 1480, 1650, 1691, 1702, 1778, 3044, 3049, 3123, 3147, 3154, 3162, 3168, 3181, 3184, 3197, 3246, 3258
Zero-point energy: 118.6 kcal/mol
Entropy at 298.15 K (vibrations below 60 cm^-1 counted as 60): 459.4 J/(mol K)
Rotational constants (GHz): 1.785, 0.644, 0.548

C=C/C=C/O[C@H](C=C)C=O, C8H10O2:

Frequencies (harmonic, cm-1): 50, 79, 108, 113, 125, 183, 212, 251, 304, 324, 406, 456, 470, 610, 638, 667, 672, 848, 899, 911, 949, 957, 969, 987, 1019, 1022, 1047, 1088, 1141, 1191, 1231, 1279, 1308, 1319, 1323, 1350, 1364, 1396, 1448, 1462, 1649, 1690, 1702, 1786, 2946, 3037, 3148, 3156, 3164, 3183, 3189, 3201, 3247, 3261
Zero-point energy: 100.8 kcal/mol
Entropy at 298.15 K (vibrations below 60 cm^-1 counted as 60): 430.9 J/(mol K)
Rotational constants (GHz): 2.477, 0.706, 0.574

C=C/C=C\O[C@H](C=C)C=O, C8H10O2:

Frequencies (harmonic, cm-1): 21, 65, 78, 100, 120, 130, 225, 246, 300, 350, 398, 447, 484, 606, 647, 686, 762, 789, 871, 916, 925, 928, 957, 996, 1016, 1027, 1036, 1074, 1120, 1182, 1205, 1270, 1284, 1314, 1317, 1344, 1395, 1407, 1449, 1478, 1648, 1688, 1709, 1790, 2962, 3024, 3147, 3158, 3171, 3178, 3179, 3198, 3244, 3254
Zero-point energy: 100.5 kcal/mol
Entropy at 298.15 K (vibrations below 60 cm^-1 counted as 60): 438.8 J/(mol K)
Rotational constants (GHz): 2.583, 0.635, 0.569

C=C/C=C/O[C@H](C=C)Cc1ccccc1, C14H16O:

Frequencies (harmonic, cm-1): 32, 32, 58, 67, 110, 115, 128, 172, 229, 235, 255, 293, 353, 361, 388, 411, 470, 500, 570, 620, 629, 652, 665, 678, 712, 765, 826, 841, 845, 860, 900, 930, 943, 948, 960, 980, 988, 1006, 1007, 1019, 1022, 1023, 1050, 1089, 1112, 1123, 1172, 1187, 1197, 1199, 1224, 1235, 1296, 1316, 1319, 1321, 1332, 1357, 1364, 1374, 1390, 1452, 1461, 1488, 1496, 1534, 1632, 1649, 1655, 1693, 1701, 3008, 3054, 3108, 3145, 3152, 3154, 3166, 3168, 3174, 3186, 3188, 3192, 3196, 3207, 3244, 3249
Zero-point energy: 163.8 kcal/mol
Entropy at 298.15 K (vibrations below 60 cm^-1 counted as 60): 510.7 J/(mol K)
Rotational constants (GHz): 1.199, 0.265, 0.249

C=C/C=C\O[C@H](C=C)Cc1ccccc1, C14H16O:

Frequencies (harmonic, cm-1): 11, 27, 46, 61, 99, 105, 119, 130, 222, 236, 283, 311, 346, 371, 402, 411, 456, 509, 576, 609, 629, 661, 684, 709, 720, 768, 786, 831, 857, 881, 909, 922, 925, 937, 953, 968, 986, 1004, 1015, 1019, 1020, 1026, 1050, 1067, 1082, 1111, 1163, 1173, 1199, 1202, 1234, 1236, 1278, 1292, 1315, 1321, 1335, 1362, 1374, 1383, 1407, 1451, 1479, 1480, 1488, 1534, 1633, 1646, 1654, 1692, 1708, 2993, 3048, 3100, 3147, 3149, 3161, 3164, 3169, 3174, 3180, 3188, 3196, 3197, 3207, 3242, 3250
Zero-point energy: 163.6 kcal/mol
Entropy at 298.15 K (vibrations below 60 cm^-1 counted as 60): 514.4 J/(mol K)
Rotational constants (GHz): 0.728, 0.407, 0.286